## Enthalpies of homolysis, computed (gas phase, 298.15 K, ±0.5 kcal/mol)

### O=Cc1nc(Cl)co1

| bond | radicals formed | enthalpy of homolysis (kcal/mol) |
| --- | --- | --- |
| C-H | O=Cc1nc(Cl)[c]o1 + hydrogen atom ([H]) | 123.1 |
| C-C | formyl radical ([CH]=O) + Clc1co[c]n1 | 102.6 |
| C-Cl | O=Cc1n[c]co1 + chlorine atom ([Cl]) | 99.8 |
| C-H | O=[C]c1nc(Cl)co1 + hydrogen atom ([H]) | 93.5 |

### O=Cc1nc(O)co1

| bond | radicals formed | enthalpy of homolysis (kcal/mol) |
| --- | --- | --- |
| C-H | O=Cc1nc(O)[c]o1 + hydrogen atom ([H]) | 123.2 |
| C-O | O=Cc1n[c]co1 + hydroxyl radical ([OH]) | 118.1 |
| C-C | formyl radical ([CH]=O) + Oc1co[c]n1 | 102.7 |
| C-H | O=[C]c1nc(O)co1 + hydrogen atom ([H]) | 93.0 |
| O-H | [O]c1coc(C=O)n1 + hydrogen atom ([H]) | 85.9 |

### O=Cc1ncco1

| bond | radicals formed | enthalpy of homolysis (kcal/mol) |
| --- | --- | --- |
| C-H | O=Cc1nc[c]o1 + hydrogen atom ([H]) | 121.4 |
| C-H | O=Cc1n[c]co1 + hydrogen atom ([H]) | 119.4 |
| C-C | formyl radical ([CH]=O) + [c]1ncco1 | 102.6 |
| C-H | O=[C]c1ncco1 + hydrogen atom ([H]) | 93.2 |

### O=[N+]([O-])c1coc(O)n1

| bond | radicals formed | enthalpy of homolysis (kcal/mol) |
| --- | --- | --- |
| C-H | O=[N+]([O-])c1[c]oc(O)n1 + hydrogen atom ([H]) | 124.6 |
| C-O | O=[N+]([O-])c1co[c]n1 + hydroxyl radical ([OH]) | 123.6 |
| O-H | [O]c1nc([N+](=O)[O-])co1 + hydrogen atom ([H]) | 82.0 |
| C-N | O=[N+][O-] + Oc1n[c]co1 | 74.3 |

### O=[N+]([O-])c1cocn1

| bond | radicals formed | enthalpy of homolysis (kcal/mol) |
| --- | --- | --- |
| C-H | O=[N+]([O-])c1[c]ocn1 + hydrogen atom ([H]) | 124.0 |
| C-H | O=[N+]([O-])c1co[c]n1 + hydrogen atom ([H]) | 120.5 |
| C-N | O=[N+][O-] + [c]1cocn1 | 73.7 |

### O=[N+]([O-])c1nc(O)co1

| bond | radicals formed | enthalpy of homolysis (kcal/mol) |
| --- | --- | --- |
| C-H | O=[N+]([O-])c1nc(O)[c]o1 + hydrogen atom ([H]) | 124.1 |
| C-O | O=[N+]([O-])c1n[c]co1 + hydroxyl radical ([OH]) | 119.0 |
| O-H | [O]c1coc([N+](=O)[O-])n1 + hydrogen atom ([H]) | 87.1 |
| C-N | O=[N+][O-] + Oc1co[c]n1 | 68.8 |

### OCc1coc(Cl)n1

| bond | radicals formed | enthalpy of homolysis (kcal/mol) |
| --- | --- | --- |
| C-H | OCc1[c]oc(Cl)n1 + hydrogen atom ([H]) | 122.2 |
| C-C | [CH2]O + Clc1n[c]co1 | 107.8 |
| O-H | [O]Cc1coc(Cl)n1 + hydrogen atom ([H]) | 105.9 |
| C-Cl | OCc1co[c]n1 + chlorine atom ([Cl]) | 99.5 |
| C-H | O[CH]c1coc(Cl)n1 + hydrogen atom ([H]) | 83.0 |
| C-O | hydroxyl radical ([OH]) + [CH2]c1coc(Cl)n1 | 82.4 |

### OCc1coc(F)n1

| bond | radicals formed | enthalpy of homolysis (kcal/mol) |
| --- | --- | --- |
| C-F | OCc1co[c]n1 + fluorine atom ([F]) | 131.3 |
| C-H | OCc1[c]oc(F)n1 + hydrogen atom ([H]) | 122.7 |
| C-C | [CH2]O + Fc1n[c]co1 | 108.0 |
| O-H | [O]Cc1coc(F)n1 + hydrogen atom ([H]) | 105.9 |
| C-H | O[CH]c1coc(F)n1 + hydrogen atom ([H]) | 82.6 |
| C-O | hydroxyl radical ([OH]) + [CH2]c1coc(F)n1 | 81.9 |